Geometry, computed (gas phase, Å, at the energy minimum)

NC(=O)COCCc1ccccc1, C10H13NO2

Rotational constants (GHz): 1.247, 0.553, 0.463

26
C10H13NO2
H -1.728 -1.987 -1.634
H -1.475 -0.260 -1.313
H -0.492 0.501 1.071
C 2.560 1.706 0.547
C -2.477 -1.100 0.830
O -1.235 -1.519 0.311
H 0.433 -1.308 -2.541
C -1.117 -1.268 -1.079
H 0.787 1.149 -2.286
O -3.614 0.936 1.334
H 1.727 -1.564 0.880
C 1.175 -0.333 -0.785
C 2.484 0.434 1.103
H -2.639 -1.641 1.761
C 1.796 -0.578 0.440
H 2.008 2.944 -1.119
C 1.950 1.959 -0.677
N -1.345 1.003 1.245
C 1.264 0.945 -1.336
C 0.348 -1.394 -1.457
H 2.959 0.228 2.052
C -2.542 0.389 1.150
H 0.699 -2.387 -1.174
H -1.323 1.982 1.465
H 3.094 2.493 1.061
H -3.302 -1.330 0.152

NC(=O)COCS, C3H7NO2S

Rotational constants (GHz): 5.404, 0.941, 0.885

14
C3H7NO2S
C -0.259 0.089 -0.795
H -2.214 0.421 0.817
H -0.732 -2.130 2.194
H -0.518 -0.947 -1.025
C 1.060 0.397 -1.473
H 2.979 0.898 -1.046
O 1.141 0.374 -2.685
O -0.166 0.287 0.603
N 2.090 0.666 -0.644
H -1.234 0.343 2.297
H -1.020 0.742 -1.230
C -1.343 -0.040 1.288
S -1.724 -1.814 1.355
H 1.940 0.716 0.345

NC(=O)COC[N+](=O)[O-], C3H6N2O4

Rotational constants (GHz): 3.891, 0.891, 0.811

15
C3H6N2O4
O -1.319 -2.957 0.607
C 0.401 1.905 0.181
O 0.575 -0.356 -0.713
C 0.342 -1.649 -0.357
H 0.364 -2.285 -1.236
H 1.000 -2.039 0.420
O 0.934 2.837 0.748
H 0.589 0.126 1.313
N -0.693 1.997 -0.601
H 2.045 0.582 0.402
C 0.961 0.504 0.358
O -1.817 -0.876 0.225
H -1.158 1.162 -0.906
N -1.065 -1.834 0.213
H -1.159 2.884 -0.653

NC(=O)COCc1ccc(F)cc1, C9H10FNO2

Rotational constants (GHz): 1.704, 0.342, 0.329

23
C9H10FNO2
C 0.492 2.228 -1.623
N 2.242 -2.264 2.055
H 1.376 2.765 -1.934
C 0.411 1.603 -0.387
O 0.286 -0.621 1.583
H 3.016 -2.845 2.318
C -0.602 2.159 -2.470
C 0.267 -1.759 0.747
H 0.350 -1.485 -0.307
H 1.254 1.639 0.289
C -0.808 0.248 1.341
C -1.759 1.485 -2.131
H -0.660 -2.325 0.879
H -2.584 1.451 -2.826
H -0.763 0.990 2.137
O 1.558 -3.729 0.461
H -1.750 -0.302 1.438
H 2.052 -1.402 2.530
C -0.742 0.914 -0.008
C -1.816 0.857 -0.890
H -2.710 0.315 -0.610
F -0.531 2.765 -3.665
C 1.420 -2.687 1.072

NC(=O)COCc1ccc(N)cc1, C9H12N2O2

Rotational constants (GHz): 1.651, 0.356, 0.342

25
C9H12N2O2
H -1.378 -1.401 1.889
H -0.770 0.163 -4.687
H 1.533 0.368 0.610
H 0.493 -2.334 -0.962
H -2.382 1.585 -1.806
H 2.150 -0.910 1.668
C -0.376 -1.065 -2.448
H 0.069 -1.604 -3.274
C -1.181 0.045 -2.703
H 1.927 2.215 4.118
C -0.445 -1.232 1.353
H 0.582 1.192 3.670
N -1.466 0.432 -4.012
C -1.516 0.302 -0.324
H -1.723 1.400 -4.114
C 2.241 1.042 2.490
H -1.957 0.844 0.502
C -1.751 0.725 -1.622
O 0.239 -0.244 2.116
H 0.129 -2.165 1.360
C 1.544 0.001 1.639
O 3.383 1.377 2.240
C -0.708 -0.805 -0.063
N 1.505 1.545 3.503
C -0.143 -1.476 -1.141

NC(=O)COCc1ccc([N+](=O)[O-])cc1, C9H10N2O4

Rotational constants (GHz): 1.373, 0.240, 0.228

25
C9H10N2O4
H -0.658 1.760 2.606
H -1.208 -2.471 2.686
H 2.530 2.441 -3.735
H -0.640 1.716 0.110
O 3.572 0.509 -2.490
H -1.888 -0.038 -1.882
N -0.953 -0.324 4.219
H 0.903 1.989 -3.288
C -0.772 0.803 0.673
O -0.823 0.762 4.763
C -0.777 0.839 2.059
N 1.894 1.839 -3.247
C -0.942 -0.353 2.750
C -1.075 -1.585 0.717
C 1.361 -0.091 -1.882
O -1.094 -1.387 4.805
H 1.617 -0.128 -0.820
H -0.821 -1.449 -1.877
O 0.054 0.410 -2.084
C -0.937 -0.422 -1.516
C 2.391 0.782 -2.570
C -0.922 -0.406 -0.007
H -1.177 -2.527 0.194
H 1.456 -1.101 -2.291
C -1.092 -1.569 2.106